Computed bonds broken and formed (gas phase, 298.15 K, bond dissociation enthalpies in kcal/mol, from a machine-learned potential, ±0.6 kcal/mol)

c1ccc(CN2CCC(C3CC3)CC2)cc1 + [H][H] → Cc1ccccc1 + C1CC(C2CC2)CCN1; broken C-N in c1ccc(CN2CCC(C3CC3)CC2)cc1 69.9, H-H in [H][H] 104.1; formed C-H in Cc1ccccc1 89.5, N-H in C1CC(C2CC2)CCN1 95.2; ΔH 174.0 - 184.7 = -10.7 kcal/mol